Bond strengths (computed, isolated molecules, 298.15 K, some bonds left out, ±0.5 kcal/mol):

OOC=CCl

bond: radicals formed; bond dissociation enthalpy (kcal/mol)
- O-O: [OH] + [O]C=CCl; 15.9
- C-O: [O]O + [CH]=CCl; 80.6
- C-Cl: [CH]=COO + [Cl]; 94.5
- O-H: [O]OC=CCl + [H]; 87.3
- C-H: OOC=[C]Cl + [H]; 111.3

C#CC1CCCC(Cl)N1

- C-C: [C]#C + ClC1CCC[CH]N1; 117.9
- C-Cl: C#CC1CCC[CH]N1 + [Cl]; 83.5
- C-H: [C]#CC1CCCC(Cl)N1 + [H]; 133.5
- C-H: C#C[C]1CCCC(Cl)N1 + [H]; 82.4
- C-H: C#CC1[CH]CCC(Cl)N1 + [H]; 101.5
- C-H: C#CC1C[CH]CC(Cl)N1 + [H]; 99.8
- C-H: C#CC1CCC[C](Cl)N1 + [H]; 95.4
- N-H: C#CC1CCCC(Cl)[N]1 + [H]; 101.2

NCN1CCN(Cl)CC1

- C-N: [NH2] + [CH2]N1CCN(Cl)CC1; 81.9
- C-N: [CH2]N + ClN1CC[N]CC1; 77.4
- Cl-N: NCN1CC[N]CC1 + [Cl]; 59.4
- N-H: [NH]CN1CCN(Cl)CC1 + [H]; 100.6
- C-H: N[CH]N1CCN(Cl)CC1 + [H]; 92.3
- C-H: NCN1[CH]CN(Cl)CC1 + [H]; 94.1

COCCCCC#N

- C-O: [CH3] + N#CCCCC[O]; 84.1
- C-O: C[O] + [CH2]CCCC#N; 86.3
- C-C: [CH2]OC + [CH2]CCC#N; 87.5
- C-C: [CH2]COC + [CH2]CC#N; 92.1
- C-C: [CH2]CCOC + [CH2]C#N; 84.2
- C-C: [CH2]CCCOC + [C]#N; 121.9
- C-H: [CH2]OCCCCC#N + [H]; 96.4
- C-H: CO[CH]CCCC#N + [H]; 95.0
- C-H: COC[CH]CCC#N + [H]; 100.2
- C-H: COCC[CH]CC#N + [H]; 99.9
- C-H: COCCC[CH]C#N + [H]; 92.7